Computed isomers (isolated molecules, 298.15 K)

**C12H24S2Si (±0.7 kcal/mol)**

isomer	relative enthalpy (kcal/mol)
C[Si](C)(C)[C@H]1CC[C@@H]2CCCS[C@H]2SC1	0.0
C[Si](C)(C)[C@]12CCCCS[C@H]1CSCC2	4.2

**C2H5BrN2O (±0.3 kcal/mol)**

isomer	relative enthalpy (kcal/mol)
CNC(=O)NBr	0.0
CN(CBr)N=O	43.6

**C2H6BrOPS (±0.16 kcal/mol)**

isomer	relative enthalpy (kcal/mol)
C[S@](=O)C[P@H]Br	0.0
C[S@](=O)C[P@@H]Br	0.8

**C9H7N3O (±0.6 kcal/mol)**

isomer	relative enthalpy (kcal/mol)
NC(=O)c1ncc2ccccc2n1	0.0
O=C(c1ccncn1)n1cccc1	27.2
C(=N\c1cncnc1)/c1ccoc1	50.6
Cc1ccc2c(C=O)nnnc2c1	58.8
C#CN1c2ncccc2N[C@H]1C=O	79.7
C#Cc1nnncc1C(=O)CC=C	124.5

**C17H24ClFN3P (±0.3 kcal/mol)**

isomer	relative enthalpy (kcal/mol)
C#CN1CC[C@H](F)[C@H]1[P@](C)CNc1ccc(Cl)c(C)c1N(C)C	0.0
C#CN1CC[C@H](F)[C@@H]1[P@@](C)CNc1ccc(Cl)c(C)c1N(C)C	2.2
C#CN1CC[C@H](F)[C@H]1[P@@](C)CNc1ccc(Cl)c(C)c1N(C)C	2.3
C#CN1CC[C@H](F)[C@@H]1[P@](C)CNc1ccc(Cl)c(C)c1N(C)C	4.2

**C8H14O2 (±0.2 kcal/mol)**

isomer	relative enthalpy (kcal/mol)
CC(=O)[C@H]1CCCC[C@@H]1O	0.0
CC(=O)[C@H]1CCCC[C@H]1O	0.3